Computed geometry (isolated molecules, Å, at the energy minimum)

NC/C(=N/c1ncn[nH]1)c1cccnc1, C9H10N6

Rotational constants (GHz): 0.748, 0.545, 0.353

25
C9H10N6
C 1.4183 -0.0386 3.1578
N 2.5320 -1.0190 1.7122
H -4.3484 -0.1623 1.0866
C -1.6879 1.1491 -0.5257
H -1.3481 2.0428 -1.0310
C 1.6129 -0.2611 1.0878
H 0.0861 1.1544 -2.6814
H 2.4735 0.9855 -2.6021
H -3.6484 1.9162 -0.0733
H 1.0634 0.2955 4.1166
N -2.5681 -1.1488 0.8002
N 1.6110 -0.1861 -0.2972
N 0.8874 0.3891 1.9817
H 3.2332 -1.6077 1.3009
C 0.6088 0.2256 -2.4389
C -3.3575 -0.0791 0.6604
N 2.4136 -0.9008 3.0532
H 0.0135 -0.5658 -2.9013
C -2.9663 1.0832 0.0096
N 1.9257 0.2497 -3.0292
C -1.3398 -1.0655 0.2980
H 2.4120 -0.6080 -2.8018
H -0.7106 -1.9393 0.4228
C -0.8422 0.0574 -0.3669
C 0.5258 0.0336 -0.9391

NC/C(=N\c1ncn[nH]1)c1cccnc1, C9H10N6

Rotational constants (GHz): 1.513, 0.331, 0.277

25
C9H10N6
H 2.9341 -1.3930 -0.4329
H 0.1836 -2.6774 0.0063
C 0.0232 0.0427 0.1772
N 1.3382 4.3040 -0.5788
H -4.0085 -3.3374 0.6165
H -2.6000 0.5207 0.5847
H 1.9654 0.4384 0.9574
H -0.5865 3.8754 0.0153
C -1.8848 -3.1955 0.3115
N 2.0673 -0.9384 -0.6881
C -2.3846 -0.5358 0.5029
C 0.6405 2.2050 -0.4020
H 1.3641 -1.1963 1.2579
H -1.7394 -4.2626 0.2311
C -1.0647 -0.9491 0.2943
N 0.3006 3.4994 -0.2664
C -0.8167 -2.3172 0.2006
N -3.4149 -1.3695 0.6238
N -0.3098 1.2284 -0.1923
C -3.1557 -2.6777 0.5232
N 1.8951 2.1224 -0.8273
H 2.3136 -0.1499 -1.2768
H 3.2440 3.7395 -1.2370
C 2.2666 3.4275 -0.9149
C 1.4292 -0.4035 0.5139